Calculated bond lengths and angles (isolated molecules, atoms numbered as in the SMILES, hydrogens last)

CN[C@H]1CC[C@H]2SC[C@@](C)(/C=N\O)[C@H]2[C@@H]1C#N

| bond | length (Å) |
| --- | --- |
| C1-N2 | 1.457 |
| N2-C3 | 1.453 |
| C3-C4 | 1.535 |
| C4-C5 | 1.532 |
| C5-C6 | 1.521 |
| C6-S7 | 1.822 |
| S7-C8 | 1.807 |
| C8-C9 | 1.535 |
| C9-C10 | 1.531 |
| C9-C11 | 1.517 |
| C11=N12 | 1.277 |
| N12-O13 | 1.402 |
| C9-C14 | 1.553 |
| C14-C15 | 1.543 |
| C15-C16 | 1.464 |
| C16#N17 | 1.157 |
| C15-C3 | 1.539 |
| C14-C6 | 1.547 |

| angle | value (degrees) |
| --- | --- |
| C1-N2-C3 | 112.6 |
| N2-C3-C4 | 110.1 |
| N2-C3-C15 | 110.1 |
| C4-C3-C15 | 109.1 |
| C3-C4-C5 | 112.6 |
| C4-C5-C6 | 109.9 |
| C5-C6-S7 | 112.0 |
| C5-C6-C14 | 111.8 |
| S7-C6-C14 | 107.3 |
| C6-S7-C8 | 93.4 |
| S7-C8-C9 | 106.9 |
| C8-C9-C10 | 108.4 |
| C8-C9-C11 | 106.6 |
| C8-C9-C14 | 103.0 |

[N-]=[N+]=CC[C@H](O)CC(F)(F)F

| bond | length (Å) |
| --- | --- |
| N1=N2 | 1.142 |
| N2=C3 | 1.295 |
| C3-C4 | 1.497 |
| C4-C5 | 1.522 |
| C5-O6 | 1.417 |
| C5-C7 | 1.526 |
| C7-C8 | 1.503 |
| C8-F9 | 1.335 |
| C8-F10 | 1.347 |
| C8-F11 | 1.339 |

| angle | value (degrees) |
| --- | --- |
| N1-N2-C3 | 178.8 |
| N2-C3-C4 | 119.6 |
| C3-C4-C5 | 112.7 |
| C4-C5-O6 | 105.9 |
| C4-C5-C7 | 110.3 |
| O6-C5-C7 | 111.8 |
| C5-C7-C8 | 113.4 |
| C7-C8-F9 | 111.7 |
| C7-C8-F10 | 112.2 |
| C7-C8-F11 | 111.8 |
| F9-C8-F10 | 106.9 |
| F9-C8-F11 | 107.4 |
| F10-C8-F11 | 106.6 |